Geometry, calculated (isolated molecules, Å, at the energy minimum)

31
C13H17N
C 0.0352 0.5090 -0.4818
H -0.1841 0.4259 -1.5561
N 0.2926 1.9273 -0.2438
C -2.4567 -1.6881 1.3827
H -2.1634 1.9304 0.1225
H -4.4087 -1.1493 2.0855
H 1.5191 -0.2606 0.8452
C 1.2509 -0.3791 -0.2142
H -0.5756 -3.2493 0.3036
C -3.4103 0.4996 1.1305
H 0.4663 2.0651 0.7466
C 1.4394 2.3989 -1.0152
H 0.3320 -2.4031 1.5365
H -4.2269 1.1925 1.2779
H 1.7564 -2.4711 -0.4035
H 1.1519 2.3710 -2.0702
H 3.0629 1.7026 0.2083
C 0.8736 -1.8307 -0.4556
C -0.1610 -2.2751 0.5679
C -1.1890 0.0370 0.2756
H 0.4675 -1.9274 -1.4676
H -2.5316 -2.7106 1.7323
C -2.2568 0.9153 0.4809
H 3.4948 1.9302 -1.4811
C 2.7062 1.5702 -0.8174
H 1.6172 3.4433 -0.7594
H 3.3062 -0.5133 -0.8591
H 2.1716 -0.0590 -2.1214
C 2.4219 0.0930 -1.0656
C -3.5129 -0.8123 1.5831
C -1.2887 -1.2826 0.7328
SMILES: c1ccc2c(c1)CC[C@H]1CCCN[C@H]21